**Computed reaction energies (gas phase, 298.15 K, ±3 kJ/mol)**

| reaction | type | heat of reaction (kJ/mol) | ΔG (kJ/mol) |
| --- | --- | --- | --- |
| NCc1cc(=O)[nH]c(=O)[nH]1 + nitric acid, O[N+](=O)[O-] → NCc1[nH]c(=O)[nH]c(=O)c1[N+](=O)[O-] + water, O | nitration of the aromatic ring with nitric acid | -92.5 | -86.0 |
| Nc1cc(=O)[nH]c(=O)[nH]1 + nitric acid, O[N+](=O)[O-] → Nc1[nH]c(=O)[nH]c(=O)c1[N+](=O)[O-] + water, O | nitration of the aromatic ring with nitric acid | -109.4 | -104.4 |